**Calculated acidities (gas phase, 298.15 K, ±2 kJ/mol)**

COCSCOC(C)=O

ion formed	atom	deprotonation enthalpy (kJ/mol)
[CH2-]C(=O)OCSCOC	C	1522.5

COc1ccc(CSCCN)cc1

ion formed	atom	deprotonation enthalpy (kJ/mol)
COc1ccc(CSCC[NH-])cc1	N	1623.7